Calculated tautomeric equilibria (gas phase, 298.15 K, ±2 kJ/mol)

tautomer A: tautomer B, ΔH (A to B) (kJ/mol), ΔG (A to B) (kJ/mol), B at equilibrium (%)
CC(C)C1=CC(=C(N)O)N=N1: CC(C)c1cc(C(N)=O)n[nH]1, -108.7, -111.5, >99
CC(C)c1cc(C(=N)O)n[nH]1: CC(C)c1cc(C(N)=O)n[nH]1, -51.8, -55.3, >99
CC(C)C1=CC(C(N)=O)N=N1: CC(C)c1cc(C(N)=O)n[nH]1, -115.8, -117.3, >99
CC(C)C1=CC(C(=N)O)N=N1: CC(C)c1cc(C(N)=O)n[nH]1, -173.4, -175.9, >99
CC(C)c1cc(C2CC2)n[nH]1: CC(C)c1cc(C2CC2)[nH]n1, 1.6, 0.7, 43
CC(C)c1cc(C2CC2)[nH]n1: CC(C)c1cc(C2CC2)n[nH]1, -1.6, -0.7, 57